A relaxed molecule: calculated positions (Å); atoms in the order of the SMILES, hydrogens last

**O=C1NC(=O)[C@@H](B(O)O)[C@H]1CF**

Bonds of each atom but hydrogen, with their lengths:
O1: C2 1.200
C2: O1 1.200, N3 1.394, C10 1.524
N3: C2 1.394, C4 1.370, H13 1.008
C4: N3 1.370, O5 1.213, C6 1.512
O5: C4 1.213
C6: C4 1.512, B7 1.601, C10 1.545, H14 1.094
B7: C6 1.601, O8 1.358, O9 1.351
O8: B7 1.358, H15 0.961
O9: B7 1.351, H16 0.968
C10: C2 1.524, C6 1.545, C11 1.519, H17 1.092
C11: C10 1.519, F12 1.382, H18 1.089, H19 1.085
F12: C11 1.382

Angles: O1–C2–N3 124°, O1–C2–C10 129°, N3–C2–C10 107°, C2–N3–C4 114°, N3–C4–O5 125°, N3–C4–C6 108°, O5–C4–C6 127°, C4–C6–B7 109°, C4–C6–C10 105°, B7–C6–C10 123°, C6–B7–O8 120°, C6–B7–O9 120°, O8–B7–O9 120°, C2–C10–C6 104°, C2–C10–C11 113°, C6–C10–C11 118°, C10–C11–F12 109°

C6 [C@@H]: H14, B7, C10 clockwise seen from C4

19
O=C1NC(=O)[C@@H](B(O)O)[C@H]1CF
O 2.662 0.914 -1.093
C 1.651 0.887 -0.448
N 0.790 1.972 -0.291
C -0.387 1.671 0.343
O -1.295 2.453 0.532
C -0.371 0.202 0.700
B -1.689 -0.484 0.104
O -1.664 -1.792 -0.262
O -2.843 0.214 0.026
C 1.055 -0.272 0.342
C 1.201 -1.603 -0.376
F 2.533 -1.971 -0.356
H 0.975 2.875 -0.699
H -0.530 0.150 1.781
H -2.530 -2.088 -0.554
H -2.720 1.140 0.279
H 1.653 -0.349 1.253
H 0.881 -1.543 -1.415
H 0.629 -2.375 0.129